Relaxed molecules, computed positions (Å). Atoms in the order of the SMILES, hydrogens last

O1: at (0.598, 2.908, 2.164)
C2: at (-0.195, 2.037, 1.895)
C3: at (-0.857, 1.194, 2.976)
O4: at (-1.192, -0.104, 2.536)
C5: at (-0.156, -0.905, 2.149)
C6: at (1.186, -0.617, 2.380)
C7: at (2.162, -1.505, 1.923)
C8: at (1.810, -2.665, 1.250)
C9: at (0.462, -2.944, 1.031)
C10: at (-0.519, -2.072, 1.476)
N11: at (-0.676, 1.784, 0.609)
C12: at (0.123, 1.315, -0.266)
C13: at (-0.288, 1.049, -1.646)
C14: at (-1.596, 1.289, -2.074)
C15: at (-1.951, 1.023, -3.387)
C16: at (-1.007, 0.516, -4.279)
C17: at (0.295, 0.273, -3.856)
C18: at (0.653, 0.537, -2.539)
H19: at (-1.801, 1.666, 3.245)
H20: at (-0.207, 1.183, 3.851)
H21: at (1.490, 0.281, 2.898)
H22: at (3.202, -1.276, 2.104)
H23: at (2.573, -3.345, 0.898)
H24: at (0.172, -3.843, 0.506)
H25: at (-1.567, -2.266, 1.305)
H26: at (1.158, 1.072, -0.012)
H27: at (-2.314, 1.678, -1.367)
H28: at (-2.962, 1.206, -3.720)
H29: at (-1.288, 0.307, -5.302)
H30: at (1.026, -0.121, -4.547)
H31: at (1.662, 0.347, -2.199)

SMILES: O=C(COc1ccccc1)/N=C/c1ccccc1


C1: at (-1.302, 0.188, 2.719)
O2: at (-1.032, 1.441, 2.124)
C3: at (-1.265, 1.425, 0.730)
C4: at (-0.271, 0.595, -0.049)
C5: at (-0.767, -0.399, -0.809)
C6: at (0.004, -1.296, -1.689)
O7: at (1.200, -1.317, -1.864)
O8: at (-0.835, -2.147, -2.314)
C9: at (-0.190, -3.063, -3.201)
C10: at (1.160, 0.947, 0.019)
C11: at (1.904, 1.007, 1.344)
C12: at (1.629, 2.266, 0.588)
H13: at (-0.627, -0.588, 2.351)
H14: at (-1.165, 0.309, 3.789)
H15: at (-2.332, -0.122, 2.520)
H16: at (-1.200, 2.463, 0.406)
H17: at (-2.279, 1.064, 0.524)
H18: at (-1.833, -0.582, -0.807)
H19: at (0.318, -2.524, -3.996)
H20: at (-0.981, -3.684, -3.605)
H21: at (0.537, -3.665, -2.663)
H22: at (1.747, 0.545, -0.789)
H23: at (2.905, 0.607, 1.337)
H24: at (1.338, 0.851, 2.247)
H25: at (2.446, 2.750, 0.075)
H26: at (0.891, 2.929, 1.012)

SMILES: COC/C(=C/C(=O)OC)C1CC1